# Calculated geometry of NC(=O)S[C@@]1(C(=O)OCC(=O)Oc2ncc[nH]2)CC[C@@H](F)C1, C12H14FN3O5S (gas phase, Å, at the energy minimum)

36
C12H14FN3O5S
N 1.28 -4.57 2.32
C 0.82 -3.57 1.52
O 0.84 -3.62 0.31
S 0.26 -2.15 2.43
C -0.46 -1.20 1.07
C 0.52 -1.00 -0.07
O 0.20 -0.96 -1.23
O 1.77 -0.72 0.35
C 2.64 -0.37 -0.71
C 2.22 0.87 -1.46
O 2.63 1.17 -2.55
O 1.38 1.62 -0.71
C 0.68 2.66 -1.25
N -0.34 3.18 -0.63
C -0.76 4.19 -1.47
C 0.02 4.25 -2.59
N 0.96 3.26 -2.43
C -1.78 -1.76 0.53
C -2.59 -0.51 0.17
C -2.29 0.43 1.32
F -3.04 0.03 2.43
C -0.81 0.22 1.63
H 1.52 -5.44 1.87
H 1.04 -4.58 3.29
H 3.62 -0.19 -0.26
H 2.72 -1.17 -1.44
H -1.60 4.81 -1.21
H 0.00 4.89 -3.45
H 1.68 2.95 -3.07
H -2.28 -2.30 1.34
H -1.62 -2.43 -0.30
H -2.21 -0.08 -0.76
H -3.65 -0.69 0.07
H -2.53 1.47 1.12
H -0.21 0.99 1.14
H -0.64 0.30 2.70

Rotational constants (GHz): 0.428, 0.192, 0.147